Calculated conformers (isolated molecules, atoms numbered as in the SMILES, hydrogens last, machine-learned potential, ±0.004 eV)

C=Cn1ccc(OCC(C)(C)C)c1:

conformer: shape, ΔE (eV)
1: C1-C2-N3-C4 -180°; C5-C6-O7-C8 -180°; C6-O7-C8-C9 179°; O7-C8-C9-C10 60°, 0.000
2: C1-C2-N3-C4 0°; C5-C6-O7-C8 180°; C6-O7-C8-C9 -180°; O7-C8-C9-C10 61°, 0.032
3: C1-C2-N3-C4 -180°; C5-C6-O7-C8 0°; C6-O7-C8-C9 180°; O7-C8-C9-C10 180°, 0.054
4: C1-C2-N3-C4 0°; C5-C6-O7-C8 0°; C6-O7-C8-C9 180°; O7-C8-C9-C10 180°, 0.084

CP(C)N(N)[C@H]1C[C@@H]1CO:

1: C1-P2-N4-N5 -59°; P2-N4-N5-H17 151°; P2-N4-C6-C7 -145°; C7-C8-C9-O10 -154°; C8-C9-O10-H25 27°, 0.000
2: C1-P2-N4-N5 44°; P2-N4-N5-H17 -41°; P2-N4-C6-C7 -145°; C7-C8-C9-O10 -154°; C8-C9-O10-H25 29°, 0.082
3: C1-P2-N4-N5 56°; P2-N4-N5-H17 94°; P2-N4-C6-C7 71°; C7-C8-C9-O10 73°; C8-C9-O10-H25 56°, 0.089
4: C1-P2-N4-N5 -163°; P2-N4-N5-H17 160°; P2-N4-C6-C7 -159°; C7-C8-C9-O10 -150°; C8-C9-O10-H25 63°, 0.139
5: C1-P2-N4-N5 -72°; P2-N4-N5-H17 161°; P2-N4-C6-C7 -163°; C7-C8-C9-O10 83°; C8-C9-O10-H25 -50°, 0.155